Computed electron affinities of radicals (gas phase, 298.15 K, ±0.5 kcal/mol)

radical: anion; electron affinity (kcal/mol)
[NH]CC(CC[N+](=O)[O-])C[N+](=O)[O-]: [NH-]CC(CC[N+](=O)[O-])C[N+](=O)[O-]; 40.2
O=Cc1cccc([S])c1NO: O=Cc1cccc([S-])c1NO; 61.3
O=Cc1cccc(S)c1[N]O: O=Cc1cccc(S)c1[N-]O; 56.9
[C]#CC=C=Cc1ccc(F)cc1: [C-]#CC=C=Cc1ccc(F)cc1; 76.3
C=C[N]C(C=C)C=O: C=C[N-]C(C=C)C=O; 42.5
C=CN[C](C=C)C=O: C=CN[C-](C=C)C=O; 40.4
CC(C)(C)COC(=O)[C](N)C=O: CC(C)(C)COC(=O)[C-](N)C=O; 44.8
CC(C)(C)COC(=O)C([NH])C=O: CC(C)(C)COC(=O)C([NH-])C=O; 44.7
[CH2]C(=O)Oc1ccc2cccc(C(C)(C)C)c2c1: [CH2-]C(=O)Oc1ccc2cccc(C(C)(C)C)c2c1; 53.9
[O]C(=O)c1ccc(S)nn1: O=C([O-])c1ccc(S)nn1; 90.0
O=C(O)c1ccc([S])nn1: O=C(O)c1ccc([S-])nn1; 81.9
C=CC[C]1CC(=O)NC1=O: C=CC[C-]1CC(=O)NC1=O; 48.2
C=CCC1[CH]C(=O)NC1=O: C=CCC1[CH-]C(=O)NC1=O; 51.0
C=CCC1CC(=O)[N]C1=O: C=CCC1CC(=O)[N-]C1=O; 94.6